## Bond strengths (computed, gas phase, 298.15 K, some bonds left out, machine-learned potential, ±1.9 kJ/mol)

### CP(C)c1conn1

bond: radicals formed, bond dissociation enthalpy (kJ/mol)
C-P: methyl radical ([CH3]) + C[P]c1conn1, 302
C-P: C[P]C + [c]1conn1, 406
C-H: [CH2]P(C)c1conn1 + hydrogen atom ([H]), 414

### CP(C)c1csnn1

C-P: methyl radical ([CH3]) + C[P]c1csnn1, 300
C-P: C[P]C + [c]1csnn1, 383
C-H: [CH2]P(C)c1csnn1 + hydrogen atom ([H]), 414
C-H: CP(C)c1[c]snn1 + hydrogen atom ([H]), 498